Calculated enthalpies of homolysis (isolated molecules, 298.15 K, ±0.02 eV)

CSCCCC(F)(F)F

bond: radicals formed | enthalpy of homolysis (eV)
- C-F: CSCCC[C](F)F + fluorine atom ([F]) | 5.548
- C-H: CSCC[CH]C(F)(F)F + hydrogen atom ([H]) | 4.429
- C-C: [CH2]CCSC + F[C](F)F | 4.419
- C-H: CSC[CH]CC(F)(F)F + hydrogen atom ([H]) | 4.275
- C-H: [CH2]SCCCC(F)(F)F + hydrogen atom ([H]) | 4.087
- C-H: CS[CH]CCC(F)(F)F + hydrogen atom ([H]) | 4.037
- C-C: [CH2]CSC + [CH2]C(F)(F)F | 4.003
- C-C: [CH2]SC + [CH2]CC(F)(F)F | 3.586
- C-S: methyl radical ([CH3]) + FC(F)(F)CCC[S] | 3.199
- C-S: C[S] + [CH2]CCC(F)(F)F | 3.173

acetamidooxirane (CC(=O)NC1CO1)

- N-H: CC(=O)[N]C1CO1 + hydrogen atom ([H]) | 4.571
- C-N: CC([NH])=O + [CH]1CO1 | 4.460
- C-H: CC(=O)NC1[CH]O1 + hydrogen atom ([H]) | 4.453
- C-H: CC(=O)N[C]1CO1 + hydrogen atom ([H]) | 4.440
- C-H: [CH2]C(=O)NC1CO1 + hydrogen atom ([H]) | 4.268
- C-N: acetyl radical (C[C]=O) + [NH]C1CO1 | 3.999
- C-C: methyl radical ([CH3]) + O=[C]NC1CO1 | 3.854

CC(C)c1nnc(S)s1

- C-C: isopropyl radical (C[CH]C) + Sc1nn[c]s1 | 4.572
- C-H: [CH2]C(C)c1nnc(S)s1 + hydrogen atom ([H]) | 4.425
- C-S: CC(C)c1nn[c]s1 + sulfanyl radical ([SH]) | 3.833
- C-H: C[C](C)c1nnc(S)s1 + hydrogen atom ([H]) | 3.696
- S-H: CC(C)c1nnc([S])s1 + hydrogen atom ([H]) | 3.543
- C-C: methyl radical ([CH3]) + C[CH]c1nnc(S)s1 | 3.324